Electron affinities of radicals (computed, isolated molecules, 298.15 K, machine-learned potential, ±0.02 eV)

radical: anion, electron affinity (eV)
[NH]c1ncccc1C=O: [NH-]c1ncccc1C=O, 2.617
CC(C)C1=C[N]N=N1: CC(C)c1c[n-]nn1, 3.306
CSCC=CC(=O)[CH]C(C)C: CSCC=CC(=O)[CH-]C(C)C, 2.206